**Computed reaction enthalpies from bond strengths (isolated molecules, 298.15 K, bond dissociation enthalpies in kcal/mol, ±0.5 kcal/mol)**

CSCC(N)CS + C (methane) -> CCS + CSCCN: ΔH 6.9 kcal/mol
  broken: C-C in CSCC(N)CS 76.0, C-H in C (methane) 104.7
  formed: C-C in CCS 83.7, C-H in CSCCN 90.1

CSCC(N)CSC + [H][H] (hydrogen) -> CSCCN + CSC (dimethyl sulfide): ΔH -6.2 kcal/mol
  broken: C-C in CSCC(N)CSC 73.3, H-H in [H][H] (hydrogen) 104.1
  formed: C-H in CSCCN 90.1, C-H in CSC (dimethyl sulfide) 93.5

N#CCC(N)CC(=O)O + CCl (chloromethane) -> C (methane) + N#CCC(N)C(Cl)C(=O)O: ΔH -0.6 kcal/mol
  broken: H-C in N#CCC(N)CC(=O)O 96.2, C-Cl in CCl (chloromethane) 83.6
  formed: H-C in C (methane) 104.7, C-Cl in N#CCC(N)C(Cl)C(=O)O 75.7

N#CCC(N)CCl + [H][H] (hydrogen) -> N#CCCN + CCl (chloromethane): ΔH -4.9 kcal/mol
  broken: C-C in N#CCC(N)CCl 82.4, H-H in [H][H] (hydrogen) 104.1
  formed: C-H in N#CCCN 92.3, C-H in CCl (chloromethane) 99.1